## Geometry and vibrations (calculated, gas phase, Å, at the energy minimum)

### C[C@H](N=O)[C@H]1CO1, C4H7NO2

Frequencies (harmonic, cm-1): 47, 78, 202, 223, 263, 335, 440, 470, 578, 832, 866, 881, 947, 982, 1067, 1107, 1122, 1162, 1176, 1212, 1284, 1291, 1327, 1406, 1458, 1502, 1506, 1535, 1590, 3049, 3073, 3119, 3132, 3139, 3141, 3217
Zero-point energy: 3.023 eV
Entropy at 298.15 K (vibrations below 60 cm^-1 counted as 60): 359.5 J/(mol K)
Rotational constants (GHz): 4.623, 1.932, 1.488

14
C[C@H](N=O)[C@H]1CO1
O 2.5176 0.6049 -0.7477
H -0.8371 1.1068 1.0357
H 0.5940 -0.6839 -1.0336
C -0.7230 0.5756 0.0966
C -1.4437 1.0618 -1.0758
H 0.6964 -0.7834 2.0349
C 0.5400 -0.2287 -0.0437
H 1.5549 -1.8680 0.9313
O -1.8985 -0.0903 -0.3545
N 1.6830 0.7108 0.1181
H -0.2132 -1.9214 1.0283
H -2.0796 1.9318 -0.9885
C 0.6564 -1.2682 1.0601
H -1.0471 0.8521 -2.0611

### C[C@H](N=O)[C@@H]1CO1, C4H7NO2

Frequencies (harmonic, cm-1): 54, 89, 197, 212, 260, 337, 443, 496, 559, 834, 858, 880, 944, 977, 1070, 1097, 1126, 1162, 1170, 1214, 1287, 1302, 1312, 1408, 1456, 1500, 1507, 1536, 1595, 3049, 3074, 3114, 3131, 3138, 3142, 3210
Zero-point energy: 3.021 eV
Entropy at 298.15 K (vibrations below 60 cm^-1 counted as 60): 358.8 J/(mol K)
Rotational constants (GHz): 4.482, 1.991, 1.512

14
C[C@H](N=O)[C@@H]1CO1
C -0.2626 -1.1705 -1.1260
H -1.1349 -0.1380 1.3356
O 0.2229 1.4729 1.5389
H -0.8195 -0.4934 -1.7712
C -0.3939 0.4316 0.7851
C -0.6672 1.8337 0.4804
N 1.2106 -1.3673 0.7770
H -0.9663 -1.8433 -0.6374
H -0.1904 2.2871 -0.3799
H 1.2723 0.2691 -0.5513
H -1.6004 2.2779 0.7991
H 0.4128 -1.7626 -1.7399
C 0.5178 -0.3715 -0.0927
O 2.3989 -1.4257 0.5825

### C[C@H](N=O)[S@@](C)=O, C3H7NO2S

Frequencies (harmonic, cm-1): 61, 70, 197, 205, 208, 277, 311, 321, 347, 386, 632, 699, 705, 803, 951, 958, 1016, 1070, 1119, 1154, 1158, 1329, 1336, 1411, 1454, 1471, 1492, 1497, 1579, 3047, 3058, 3073, 3140, 3152, 3155, 3162
Zero-point energy: 2.852 eV
Entropy at 298.15 K (vibrations below 60 cm^-1 counted as 60): 383.1 J/(mol K)
Rotational constants (GHz): 3.658, 1.709, 1.289

14
C[C@H](N=O)[S@@](C)=O
H 2.3146 -0.0133 -1.4136
H 1.5343 -1.5390 -0.9498
C 0.4372 0.1976 -0.4077
H -0.2188 0.2096 -1.2801
C 1.7418 -0.5182 -0.6383
H -2.4022 0.1312 -0.2962
H 2.3408 -0.5366 0.2695
O -0.7760 -2.0474 0.3024
N 0.5322 1.6074 0.0538
S -0.5210 -0.7130 0.8850
C -2.0389 0.2266 0.7250
H -1.8482 1.2666 0.9814
O 1.6526 1.9465 0.3503
H -2.7483 -0.2181 1.4182

### C[C@H](N=O)[Si](C)(C)C, C5H13NOSi

Frequencies (harmonic, cm-1): 35, 94, 139, 141, 154, 161, 177, 200, 208, 215, 223, 285, 313, 351, 577, 652, 683, 701, 708, 718, 761, 772, 837, 866, 871, 876, 975, 1065, 1119, 1142, 1290, 1293, 1299, 1330, 1406, 1456, 1459, 1461, 1468, 1469, 1478, 1492, 1505, 1557, 3030, 3031, 3032, 3040, 3046, 3110, 3112, 3114, 3118, 3118, 3121, 3125, 3133
Zero-point energy: 4.718 eV
Entropy at 298.15 K (vibrations below 60 cm^-1 counted as 60): 446.1 J/(mol K)
Rotational constants (GHz): 2.191, 1.258, 1.108

21
C[C@H](N=O)[Si](C)(C)C
H 2.5148 0.2354 0.6749
Si -0.3616 -0.1851 -0.4667
H -0.3031 -1.9887 1.2374
H 1.6837 -1.4673 -1.0484
H 1.3980 -0.1736 -2.2158
O -0.4316 1.4230 2.6118
H 1.4515 -0.3053 1.9797
C -1.6984 0.6661 -1.4425
H -1.7764 -1.0305 1.3783
H 0.4372 -1.6492 -2.2797
H 0.8410 1.8990 -0.0990
C 1.7391 0.5496 1.3709
H 2.1562 1.2992 2.0431
H -1.2848 1.4495 -2.0788
C -1.0790 -1.4763 0.6682
H -2.4306 1.1259 -0.7795
C 0.5545 1.1141 0.6082
C 0.9120 -0.9353 -1.6048
H -2.2180 -0.0461 -2.0854
N -0.4831 1.7235 1.4356
H -1.6214 -2.2279 0.0927